Calculated bond strengths (isolated molecules, 298.15 K, some bonds left out, machine-learned potential, ±0.02 eV)

**C=CCC1NC(=O)C1c1ccc(Cl)cc1**

bond: radicals formed, bond dissociation enthalpy (eV)
C-H: C=CCC1NC(=O)C1c1c[c]c(Cl)cc1 + [H], 4.961
C-H: C=CCC1NC(=O)C1c1[c]cc(Cl)cc1 + [H], 4.885
C-H: [CH]=CCC1NC(=O)C1c1ccc(Cl)cc1 + [H], 4.846
N-H: C=CCC1[N]C(=O)C1c1ccc(Cl)cc1 + [H], 4.711
C-H: C=[C]CC1NC(=O)C1c1ccc(Cl)cc1 + [H], 4.687
C-C: C=CCC1[CH]C(=O)N1 + Clc1cc[c]cc1, 4.541
C-C: [CH]=C + [CH2]C1NC(=O)C1c1ccc(Cl)cc1, 4.360
C-H: C=CC[C]1NC(=O)C1c1ccc(Cl)cc1 + [H], 4.218
C-Cl: C=CCC1NC(=O)C1c1cc[c]cc1 + [Cl], 4.210
C-H: C=CCC1NC(=O)[C]1c1ccc(Cl)cc1 + [H], 3.770
C-H: C=C[CH]C1NC(=O)C1c1ccc(Cl)cc1 + [H], 3.702
C-C: [CH2]C=C + O=C1N[CH]C1c1ccc(Cl)cc1, 3.291

**ClCCOC1CN1**

C-H: ClCCOC1[CH]N1 + [H], 4.558
C-H: ClCCO[C]1CN1 + [H], 4.460
C-H: Cl[CH]COC1CN1 + [H], 4.289
N-H: ClCCOC1C[N]1 + [H], 4.195
C-O: [O]CCCl + [CH]1CN1, 4.117
C-H: ClC[CH]OC1CN1 + [H], 4.085
C-C: [CH2]Cl + [CH2]OC1CN1, 3.739
C-Cl: [Cl] + [CH2]COC1CN1, 3.678
C-O: [CH2]CCl + [O]C1CN1, 3.134

**Cc1ccc2ccc(C3CC3)nc2c1**

C-H: Cc1[c]c2nc(C3CC3)ccc2cc1 + [H], 4.975
C-H: Cc1ccc2c[c]c(C3CC3)nc2c1 + [H], 4.899
C-H: Cc1[c]cc2ccc(C3CC3)nc2c1 + [H], 4.894
C-H: Cc1c[c]c2ccc(C3CC3)nc2c1 + [H], 4.882
C-H: Cc1ccc2[c]cc(C3CC3)nc2c1 + [H], 4.864
C-C: Cc1ccc2cc[c]nc2c1 + [CH]1CC1, 4.766
C-H: Cc1ccc2ccc(C3[CH]C3)nc2c1 + [H], 4.763
C-C: [CH3] + [c]1ccc2ccc(C3CC3)nc2c1, 4.491
C-H: Cc1ccc2ccc([C]3CC3)nc2c1 + [H], 4.373
C-H: [CH2]c1ccc2ccc(C3CC3)nc2c1 + [H], 3.863

**CC(C)(C)C1COC(=O)C1[SiH3]**

C-H: [CH2]C(C)(C)C1COC(=O)C1[SiH3] + [H], 4.412
C-H: CC(C)(C)C1[CH]OC(=O)C1[SiH3] + [H], 4.163
C-H: CC(C)(C)[C]1COC(=O)C1[SiH3] + [H], 4.145
Si-H: CC(C)(C)C1COC(=O)C1[SiH2] + [H], 4.031
C-H: CC(C)(C)C1COC(=O)[C]1[SiH3] + [H], 3.977
C-C: [CH3] + C[C](C)C1COC(=O)C1[SiH3], 3.754
C-C: C[C](C)C + O=C1OC[CH]C1[SiH3], 3.611
C-Si: CC(C)(C)C1[CH]C(=O)OC1 + [SiH3], 3.494

**O=C(OCF)C(O)CO**

C-F: [CH2]OC(=O)C(O)CO + [F], 4.995
O-H: [O]C(CO)C(=O)OCF + [H], 4.835
O-H: [O]CC(O)C(=O)OCF + [H], 4.703
C-H: O=C(O[CH]F)C(O)CO + [H], 4.431
C-O: [CH2]C(O)C(=O)OCF + [OH], 4.217
C-O: [O]C(=O)C(O)CO + [CH2]F, 4.201
C-O: O=[C]C(O)CO + [O]CF, 4.183
C-H: O=C(OCF)C(O)[CH]O + [H], 4.173
C-O: O=C([CH]CO)OCF + [OH], 3.966
C-C: O=[C]OCF + O[CH]CO, 3.901
C-H: O=C(OCF)[C](O)CO + [H], 3.716
C-C: O=C([CH]O)OCF + [CH2]O, 3.216

**C=CCC(=O)COO**

C-H: [CH]=CCC(=O)COO + [H], 4.829
C-H: C=[C]CC(=O)COO + [H], 4.698
C-C: [CH]=C + [CH2]C(=O)COO, 4.084
O-H: C=CCC(=O)CO[O] + [H], 3.842
C-H: C=CCC(=O)[CH]OO + [H], 3.682
C-H: C=C[CH]C(=O)COO + [H], 3.537
C-C: [CH2]C=C + O=[C]COO, 3.023
C-O: [CH2]C(=O)CC=C + [O]O, 2.777
O-O: C=CCC(=O)C[O] + [OH], 1.940

**CSc1ncccc1Br**

C-H: CSc1nc[c]cc1Br + [H], 4.944
C-H: CSc1ncc[c]c1Br + [H], 4.914
C-H: CSc1n[c]ccc1Br + [H], 4.688
C-H: [CH2]Sc1ncccc1Br + [H], 4.125
C-S: C[S] + Brc1[c]nccc1, 3.714
C-Br: CSc1[c]cccn1 + [Br], 3.562
C-S: [CH3] + [S]c1ncccc1Br, 3.301

**NC(=O)C1CCN(C=O)CC1**

N-H: [NH]C(=O)C1CCN(C=O)CC1 + [H], 4.855
C-H: NC(=O)C1[CH]CN(C=O)CC1 + [H], 4.346
C-N: [NH2] + O=[C]C1CCN(C=O)CC1, 4.278
C-H: NC(=O)C1C[CH]N(C=O)CC1 + [H], 4.146
C-N: NC(=O)C1CC[N]CC1 + [CH]=O, 4.120
C-H: NC(=O)C1CCN([C]=O)CC1 + [H], 4.092
C-H: NC(=O)[C]1CCN(C=O)CC1 + [H], 4.011
C-C: N[C]=O + O=CN1CC[CH]CC1, 3.723